## Computed torsional energies (isolated molecules, the rest relaxed at each angle, atoms numbered as in the SMILES, hydrogens last, ±0.4 kJ/mol)

### CO[SiH2]OC

C1-O2-Si3-O4 angle (degrees)  energy (kJ/mol)
-150                          5
-120                          7
-90                           2
-60                           0
-30                           5
0                             10
30                            5
60                            0
90                            2
120                           7
150                           5
180                           6

### FC(F)(F)OC#CCS

F1-C2-O5-C6 angle (degrees)  energy (kJ/mol)
-150                         5
-120                         10
-90                          5
-60                          0
-30                          5
0                            10
30                           5
60                           0
90                           5
120                          10
150                          5
180                          0

### C=CC[S@@](C)=O

C1-C2-C3-S4 angle (degrees)  energy (kJ/mol)
-150                         5
-120                         0
-90                          3
-60                          9
-30                          10
0                            8
30                           8
60                           5
90                           2
120                          2
150                          8
180                          12